Calculated conformers (isolated molecules, atoms numbered as in the SMILES, hydrogens last, from a machine-learned potential, ±0.1 kcal/mol)

CS(=O)(=O)c1coc([C@H](O)[C@H](NO)SC(F)(F)c2nnsn2)c1:

conformer	shape	relative energy (kcal/mol)
1	C1-S2-C5-C6 -103°; O7-C8-C9-O10 -170°; C8-C9-O10-H29 67°; C8-C9-C11-N12 -173°; C9-C11-N12-O13 61°	0.00
2	C1-S2-C5-C6 -102°; O7-C8-C9-O10 -168°; C8-C9-O10-H29 66°; C8-C9-C11-N12 -171°; C9-C11-N12-O13 56°	0.97
3	C1-S2-C5-C6 105°; O7-C8-C9-O10 -178°; C8-C9-O10-H29 -171°; C8-C9-C11-N12 -160°; C9-C11-N12-O13 -60°; hydrogen bond O10-H···O13 2.01 Å	1.26
4	C1-S2-C5-C6 -102°; O7-C8-C9-O10 -164°; C8-C9-O10-H29 -167°; C8-C9-C11-N12 -177°; C9-C11-N12-O13 169°	3.44
5	C1-S2-C5-C6 -101°; O7-C8-C9-O10 -161°; C8-C9-O10-H29 51°; C8-C9-C11-N12 -176°; C9-C11-N12-O13 156°	4.29

CS(=O)(=O)c1coc([C@H](O)[C@@H](NO)SC(F)(F)c2nnsn2)c1:

conformer	shape	relative energy (kcal/mol)
1	C1-S2-C5-C6 103°; O7-C8-C9-O10 64°; C8-C9-O10-H29 55°; C8-C9-C11-N12 -179°; C9-C11-N12-O13 -165°	0.00
2	C1-S2-C5-C6 -103°; O7-C8-C9-O10 -176°; C8-C9-O10-H29 -74°; C8-C9-C11-N12 -69°; C9-C11-N12-O13 -55°	1.94
3	C1-S2-C5-C6 -104°; O7-C8-C9-O10 -166°; C8-C9-O10-H29 66°; C8-C9-C11-N12 -74°; C9-C11-N12-O13 -62°	2.12
4	C1-S2-C5-C6 104°; O7-C8-C9-O10 176°; C8-C9-O10-H29 -78°; C8-C9-C11-N12 63°; C9-C11-N12-O13 -178°	2.33
5	C1-S2-C5-C6 96°; O7-C8-C9-O10 69°; C8-C9-O10-H29 -153°; C8-C9-C11-N12 170°; C9-C11-N12-O13 75°	2.66

CS(=O)(=O)c1csc([C@H](O)c2cc3cscc3cc2N)c1:

conformer	shape	relative energy (kcal/mol)
1	C1-S2-C5-C6 105°; S7-C8-C9-O10 168°; C8-C9-O10-H27 -78°; C8-C9-C11-C12 -114°; C18-C19-N20-H32 3°	0.00
2	C1-S2-C5-C6 -100°; S7-C8-C9-O10 159°; C8-C9-O10-H27 172°; C8-C9-C11-C12 -112°; C18-C19-N20-H32 -148°; hydrogen bond N20-H···O10 2.12 Å	1.34
3	C1-S2-C5-C6 99°; S7-C8-C9-O10 -162°; C8-C9-O10-H27 -82°; C8-C9-C11-C12 14°; C18-C19-N20-H32 139°; hydrogen bond N20-H···O10 2.24 Å	1.61
4	C1-S2-C5-C6 -107°; S7-C8-C9-O10 -125°; C8-C9-O10-H27 45°; C8-C9-C11-C12 -100°; C18-C19-N20-H32 -146°; hydrogen bond N20-H···O10 2.03 Å	2.83

CS(=O)(=O)c1csc(O)c1:

conformer	shape	relative energy (kcal/mol)
1	C1-S2-C5-C6 -99°; S7-C8-O9-H15 -177°	0.00
2	C1-S2-C5-C6 -103°; S7-C8-O9-H15 -29°	0.69

CS(=O)(=O)c1csc2c1[C@H](S(C)(=O)=O)CCN2:

conformer	shape	relative energy (kcal/mol)
1	C1-S2-C5-C6 -81°; C9-C10-S11-C12 135°	0.00
2	C1-S2-C5-C6 85°; C9-C10-S11-C12 68°	2.37
3	C1-S2-C5-C6 -101°; C9-C10-S11-C12 -32°	2.73

CS(=O)(=O)c1csnc1C(F)(F)CCO:

conformer	shape	relative energy (kcal/mol)
1	C1-S2-C5-C6 -114°; N8-C9-C10-F11 165°; C9-C10-C13-C14 -72°; C10-C13-C14-O15 64°; C13-C14-O15-H24 -108°; hydrogen bond O15-H···O4 1.96 Å	0.00
2	C1-S2-C5-C6 105°; N8-C9-C10-F11 -142°; C9-C10-C13-C14 -72°; C10-C13-C14-O15 69°; C13-C14-O15-H24 -79°; hydrogen bond O15-H···N8 2.24 Å	1.87
3	C1-S2-C5-C6 106°; N8-C9-C10-F11 -29°; C9-C10-C13-C14 -179°; C10-C13-C14-O15 77°; C13-C14-O15-H24 -60°	2.31
4	C1-S2-C5-C6 -105°; N8-C9-C10-F11 29°; C9-C10-C13-C14 -176°; C10-C13-C14-O15 -173°; C13-C14-O15-H24 -176°	3.45
5	C1-S2-C5-C6 -112°; N8-C9-C10-F11 164°; C9-C10-C13-C14 -61°; C10-C13-C14-O15 178°; C13-C14-O15-H24 175°	3.62